Calculated positions (Å), molecules relaxed and distorted. Atoms in the order of the SMILES, hydrogens last

## C=CCc1cc([SiH3])no1

Relaxed:
atom x y z
C1 2.862 -1.125 -1.399
C2 1.669 -0.612 -1.692
C3 1.240 0.771 -1.311
C4 0.083 0.756 -0.371
C5 -0.481 -0.208 0.397
C6 -1.550 0.459 1.069
Si7 -2.802 -0.173 2.300
N8 -1.607 1.723 0.717
O9 -0.570 1.918 -0.203
H10 3.600 -0.549 -0.854
H11 3.133 -2.127 -1.697
H12 0.945 -1.210 -2.233
H13 2.072 1.308 -0.850
H14 0.948 1.337 -2.198
H15 -0.177 -1.236 0.478
H16 -2.102 -0.644 3.509
H17 -3.728 0.919 2.632
H18 -3.531 -1.308 1.707

5413 meV higher:
atom x y z
C1 2.812 -1.115 -1.379
C2 1.719 -0.591 -1.714
C3 1.109 0.713 -1.345
C4 0.168 0.830 -0.480
C5 -0.570 -0.313 0.346
C6 -1.335 0.413 1.069
Si7 -2.854 -0.170 2.336
N8 -1.667 1.785 0.677
O9 -0.643 1.920 -0.088
H10 3.461 -0.510 -0.940
H11 3.052 -2.153 -1.655
H12 0.922 -1.239 -2.171
H13 2.051 1.228 -0.838
H14 0.948 1.291 -2.191
H15 -0.116 -1.294 0.504
H16 -2.096 -0.533 3.603
H17 -3.771 0.831 2.793
H18 -3.449 -1.233 1.842

## CC(C)CCC1CCC1

Relaxed:
atom x y z
C1 0.213 1.593 2.355
C2 -0.922 1.599 1.337
C3 -1.304 3.032 0.986
C4 -0.561 0.824 0.071
C5 -0.291 -0.660 0.283
C6 -0.048 -1.388 -1.020
C7 0.404 -2.865 -0.989
C8 1.313 -2.566 -2.201
C9 1.237 -1.071 -1.822
H10 -0.057 2.174 3.237
H11 0.464 0.586 2.682
H12 1.109 2.041 1.922
H13 -1.792 1.112 1.790
H14 -1.609 3.588 1.872
H15 -2.125 3.058 0.268
H16 -0.453 3.552 0.542
H17 -1.378 0.930 -0.650
H18 0.317 1.291 -0.389
H19 -1.138 -1.115 0.806
H20 0.583 -0.798 0.924
H21 -0.917 -1.286 -1.676
H22 -0.356 -3.638 -1.091
H23 0.996 -3.064 -0.094
H24 0.793 -2.758 -3.138
H25 2.293 -3.036 -2.236
H26 2.047 -0.797 -1.144
H27 1.180 -0.337 -2.623

4839 meV higher:
atom x y z
C1 0.266 1.595 2.217
C2 -0.953 1.579 1.272
C3 -1.380 2.862 0.960
C4 -0.648 0.853 0.042
C5 -0.314 -0.515 0.287
C6 0.052 -1.317 -1.070
C7 0.484 -2.873 -1.026
C8 1.279 -2.567 -2.238
C9 1.364 -1.077 -1.786
H10 -0.161 2.115 3.297
H11 0.438 0.525 2.568
H12 1.077 2.126 1.945
H13 -1.793 1.160 1.804
H14 -1.636 3.560 1.873
H15 -2.048 3.225 0.250
H16 -0.542 3.494 0.530
H17 -1.344 0.999 -0.649
H18 0.316 1.338 -0.384
H19 -1.182 -1.016 0.991
H20 0.672 -0.882 0.991
H21 -0.940 -1.129 -1.595
H22 -0.411 -3.657 -1.017
H23 0.932 -3.040 0.052
H24 0.733 -2.640 -3.180
H25 2.280 -3.034 -2.272
H26 2.066 -0.849 -1.245
H27 1.200 -0.180 -2.552

## Clc1cccnc1C1CCC1

Relaxed:
atom x y z
Cl1 0.684 2.182 1.789
C2 1.242 1.289 0.415
C3 2.329 1.761 -0.300
C4 2.752 1.031 -1.402
C5 2.064 -0.127 -1.724
N6 1.016 -0.582 -1.031
C7 0.596 0.105 0.034
C8 -0.593 -0.406 0.782
C9 -1.228 -1.747 0.370
C10 -2.613 -1.129 0.660
C11 -1.970 0.267 0.523
H12 2.822 2.674 0.003
H13 3.594 1.356 -1.995
H14 2.361 -0.725 -2.576
H15 -0.386 -0.389 1.854
H16 -1.079 -1.921 -0.693
H17 -0.930 -2.634 0.925
H18 -3.428 -1.376 -0.017
H19 -2.931 -1.316 1.684
H20 -2.279 1.055 1.205
H21 -2.027 0.631 -0.504

2076 meV higher:
atom x y z
Cl1 0.681 2.152 1.875
C2 1.256 1.217 0.366
C3 2.312 1.751 -0.240
C4 2.771 1.044 -1.269
C5 2.025 -0.107 -1.747
N6 1.007 -0.634 -0.981
C7 0.608 0.196 0.063
C8 -0.589 -0.433 0.848
C9 -1.254 -1.666 0.373
C10 -2.628 -1.155 0.586
C11 -1.905 0.275 0.524
H12 2.791 2.687 -0.007
H13 3.603 1.311 -1.932
H14 2.334 -0.784 -2.591
H15 -0.408 -0.386 1.859
H16 -1.110 -1.975 -0.716
H17 -0.958 -2.660 0.873
H18 -3.479 -1.409 -0.059
H19 -2.869 -1.312 1.705
H20 -2.268 1.082 1.230
H21 -2.009 0.677 -0.468

## CC(C)(C)c1ccc(C2CC2)o1

Relaxed:
atom x y z
C1 -0.793 -2.252 0.695
C2 -0.869 -1.487 -0.630
C3 -2.187 -1.803 -1.330
C4 0.302 -1.904 -1.524
C5 -0.795 -0.018 -0.363
C6 -1.632 1.029 -0.574
C7 -0.963 2.199 -0.076
C8 0.235 1.779 0.401
C9 1.366 2.471 1.024
C10 2.775 2.017 0.734
C11 2.177 1.775 2.088
O12 0.354 0.430 0.236
H13 -1.623 -1.978 1.346
H14 -0.837 -3.326 0.510
H15 0.138 -2.032 1.215
H16 -2.263 -1.273 -2.279
H17 -3.038 -1.525 -0.708
H18 -2.247 -2.872 -1.531
H19 1.254 -1.672 -1.047
H20 0.264 -1.384 -2.482
H21 0.265 -2.978 -1.713
H22 -2.605 0.980 -1.027
H23 -1.322 3.212 -0.076
H24 1.210 3.532 1.142
H25 3.534 2.777 0.637
H26 2.881 1.164 0.080
H27 2.529 2.372 2.916
H28 1.888 0.764 2.330

381 meV higher:
atom x y z
C1 -0.810 -2.248 0.709
C2 -0.862 -1.511 -0.629
C3 -2.216 -1.822 -1.334
C4 0.327 -1.892 -1.488
C5 -0.791 -0.023 -0.368
C6 -1.641 1.042 -0.563
C7 -0.987 2.229 -0.074
C8 0.256 1.755 0.404
C9 1.349 2.455 1.064
C10 2.738 2.026 0.727
C11 2.149 1.792 2.071
O12 0.351 0.419 0.259
H13 -1.616 -1.973 1.313
H14 -0.845 -3.350 0.504
H15 0.112 -1.994 1.200
H16 -2.257 -1.270 -2.310
H17 -3.031 -1.499 -0.730
H18 -2.250 -2.873 -1.563
H19 1.285 -1.641 -1.025
H20 0.269 -1.407 -2.449
H21 0.263 -2.961 -1.722
H22 -2.611 0.982 -1.026
H23 -1.337 3.240 -0.080
H24 1.237 3.537 1.154
H25 3.544 2.760 0.623
H26 2.897 1.186 0.067
H27 2.545 2.392 2.890
H28 1.900 0.783 2.306

## O=C(O)[C@@H](CBr)c1ccccc1

Relaxed:
atom x y z
O1 0.804 -2.382 -1.402
C2 0.322 -1.337 -1.753
O3 0.700 -0.688 -2.865
C4 -0.730 -0.569 -0.984
C5 -1.705 -1.527 -0.323
Br6 -2.756 -2.479 -1.653
C7 -0.060 0.293 0.070
C8 -0.353 1.652 0.144
C9 0.227 2.446 1.127
C10 1.106 1.885 2.045
C11 1.404 0.528 1.976
C12 0.825 -0.267 0.994
H13 1.399 -1.219 -3.271
H14 -1.262 0.077 -1.681
H15 -2.413 -0.991 0.299
H16 -1.184 -2.284 0.252
H17 -1.036 2.091 -0.573
H18 -0.006 3.500 1.172
H19 1.560 2.501 2.808
H20 2.090 0.088 2.684
H21 1.068 -1.319 0.932

556 meV higher:
atom x y z
O1 0.804 -2.382 -1.402
C2 0.322 -1.337 -1.753
O3 0.700 -0.688 -2.865
C4 -0.730 -0.569 -0.984
C5 -1.705 -1.527 -0.323
Br6 -2.756 -2.479 -1.653
C7 -0.060 0.293 0.070
C8 -0.353 1.652 0.144
C9 0.227 2.446 1.127
C10 1.106 1.885 2.045
C11 1.404 0.528 1.976
C12 0.825 -0.267 0.994
H13 1.399 -1.219 -3.271
H14 -1.262 0.077 -1.681
H15 -2.413 -0.991 0.299
H16 -1.184 -2.284 0.252
H17 -1.036 2.091 -0.573
H18 -0.006 3.500 1.172
H19 1.652 2.624 2.960
H20 2.090 0.088 2.684
H21 1.068 -1.319 0.932

## C#CCC[C@@H](OC(C)=O)S(C)(=O)=O

280 meV higher:
atom x y z
C1 -2.467 -0.400 -2.518
C2 -1.774 0.531 -2.194
C3 -0.879 1.533 -1.709
C4 -0.822 1.711 -0.221
C5 -0.363 0.399 0.382
O6 0.902 0.058 -0.170
C7 1.128 -1.258 -0.428
C8 2.433 -1.429 -1.138
O9 0.369 -2.135 -0.116
S10 -0.221 0.618 2.169
C11 0.307 -0.952 2.773
O12 -1.557 0.858 2.635
O13 0.818 1.571 2.426
H14 -3.080 -1.214 -2.814
H15 0.079 1.497 -2.168
H16 -1.305 2.573 -2.127
H17 -0.121 2.497 0.057
H18 -1.794 1.954 0.208
H19 -1.077 -0.406 0.213
H20 2.666 -2.484 -1.216
H21 3.219 -0.900 -0.602
H22 2.357 -0.992 -2.132
H23 1.312 -1.158 2.420
H24 -0.391 -1.718 2.449
H25 0.300 -0.850 3.857

Relaxed:
atom x y z
C1 -2.467 -0.400 -2.518
C2 -1.774 0.531 -2.194
C3 -0.918 1.628 -1.746
C4 -0.822 1.711 -0.221
C5 -0.363 0.399 0.382
O6 0.902 0.058 -0.170
C7 1.128 -1.258 -0.428
C8 2.433 -1.429 -1.138
O9 0.369 -2.135 -0.116
S10 -0.221 0.618 2.169
C11 0.307 -0.952 2.773
O12 -1.557 0.858 2.635
O13 0.818 1.571 2.426
H14 -3.080 -1.214 -2.814
H15 0.079 1.497 -2.168
H16 -1.305 2.573 -2.127
H17 -0.121 2.497 0.057
H18 -1.794 1.954 0.208
H19 -1.077 -0.406 0.213
H20 2.666 -2.484 -1.216
H21 3.219 -0.900 -0.602
H22 2.357 -0.992 -2.132
H23 1.312 -1.158 2.420
H24 -0.391 -1.718 2.449
H25 0.300 -0.850 3.857